Computed molecules in contact (gas phase, best geometry found, against the relaxed molecules far apart, machine-learned potential, ±0.1 kcal/mol):

pair: energy gained on contact (kcal/mol)
- CO with Clc1ccccc1: 4.1